Heats of reaction, calculated (isolated molecules, 298.15 K, machine-learned potential, ±0.03 eV):

| reaction | ΔH (eV) | Gibbs energy of reaction (eV) | log10 K |
| --- | --- | --- | --- |
| COC=C(O)Cc1ccc([N+](=O)[O-])cc1 + C=CC=C -> COC1CC=CCC1(O)Cc1ccc([N+](=O)[O-])cc1 | -1.721 | -1.022 | 17.3 |
| COC=C(O)Cc1ccc([N+](=O)[O-])cc1 + O -> COC(O)C(O)Cc1ccc([N+](=O)[O-])cc1 | -0.609 | -0.086 | 1.5 |
| COC=C(O)Cc1cccs1 + O -> COCC(O)(O)Cc1cccs1 | -0.679 | -0.153 | 2.6 |
| COC=C(O)Cc1cccs1 + C -> COC=C(C)O + Cc1cccs1 | 0.086 | -0.027 | 0.5 |
| COCC(O)=CCc1ccccc1 + Br -> COCC(O)(Br)CCc1ccccc1 | -0.729 | -0.258 | 4.4 |
| COCC(O)=CCc1ccccc1 + C=CC=C -> COCC1(O)CC=CCC1Cc1ccccc1 | -1.677 | -1.004 | 17.0 |
| COCC=C(C)O + ClCl -> CC(O)=CCOCCl + Cl | -1.373 | -1.348 | 22.8 |
| COCC=C(C)O + Br -> COCC(Br)C(C)O | -0.447 | 0.006 | -0.1 |